Computed reaction enthalpies from bond strengths (gas phase, 298.15 K, bond dissociation enthalpies in kJ/mol, machine-learned potential, ±1.9 kJ/mol):

C#CC1CCCN1 + ammonia (N) → aminoacetylene (C#CN) + pyrrolidine (C1CCNC1): ΔH 49.8 kJ/mol
  broken: C-C in C#CC1CCCN1 485.4, N-H in ammonia (N) 448.6
  formed: C-N in aminoacetylene (C#CN) 505.5, C-H in pyrrolidine (C1CCNC1) 378.7